Computed reaction energies (isolated molecules, 298.15 K, ±3 kJ/mol)

{"reaction": "Clc1ccnc(Cl)c1 + Br ⇌ Clc1ccnc(Br)c1 + Cl", "type": "reverse of the exchange of bromine for chlorine", "heat_of_reaction_kj_per_mol": -2.3, "delta_g_kj_per_mol": -2.3, "log10_k": 0.4}
{"reaction": "O=[N+]([O-])c1cnc(Br)cc1Cl + O ⇌ Clc1ccnc(Br)c1 + O[N+](=O)[O-]", "type": "reverse of the nitration of the aromatic ring with nitric acid", "heat_of_reaction_kj_per_mol": 86.0, "delta_g_kj_per_mol": 80.6, "log10_k": -14.1}
{"reaction": "Clc1cc(Cl)nc(Br)c1 + Cl ⇌ Clc1ccnc(Br)c1 + ClCl", "type": "reverse of the chlorination of the aromatic ring", "heat_of_reaction_kj_per_mol": 122.3, "delta_g_kj_per_mol": 120.3, "log10_k": -21.1}
{"reaction": "O=[N+]([O-])c1cc(Cl)cc(Br)n1 + O ⇌ Clc1ccnc(Br)c1 + O[N+](=O)[O-]", "type": "reverse of the nitration of the aromatic ring with nitric acid", "heat_of_reaction_kj_per_mol": 107.9, "delta_g_kj_per_mol": 102.3, "log10_k": -17.9}
{"reaction": "Clc1ccnc(Br)c1Cl + Cl ⇌ Clc1ccnc(Br)c1 + ClCl", "type": "reverse of the chlorination of the aromatic ring", "heat_of_reaction_kj_per_mol": 103.1, "delta_g_kj_per_mol": 100.3, "log10_k": -17.6}
{"reaction": "O=[N+]([O-])c1ccc(Cc2cc(Cl)ccn2)cc1 + O ⇌ Clc1ccnc(Cc2ccccc2)c1 + O[N+](=O)[O-]", "type": "reverse of the nitration of the aromatic ring with nitric acid", "heat_of_reaction_kj_per_mol": 129.2, "delta_g_kj_per_mol": 122.2, "log10_k": -21.4}
{"reaction": "Clc1ccnc(Cc2ccccc2Cl)c1 + Cl ⇌ Clc1ccnc(Cc2ccccc2)c1 + ClCl", "type": "reverse of the chlorination of the aromatic ring", "heat_of_reaction_kj_per_mol": 126.3, "delta_g_kj_per_mol": 122.2, "log10_k": -21.4}
{"reaction": "Clc1ccnc(C(Cl)c2ccccc2)c1 + Cl ⇌ Clc1ccnc(Cc2ccccc2)c1 + ClCl", "type": "reverse of the chlorination of a saturated carbon", "heat_of_reaction_kj_per_mol": 114.7, "delta_g_kj_per_mol": 111.6, "log10_k": -19.5}
{"reaction": "Clc1cc(Cl)nc(Cc2ccccc2)c1 + Cl ⇌ Clc1ccnc(Cc2ccccc2)c1 + ClCl", "type": "reverse of the chlorination of the aromatic ring", "heat_of_reaction_kj_per_mol": 127.2, "delta_g_kj_per_mol": 124.1, "log10_k": -21.7}
{"reaction": "O=[N+]([O-])c1cccc(Cc2cc(Cl)ccn2)c1 + O ⇌ Clc1ccnc(Cc2ccccc2)c1 + O[N+](=O)[O-]", "type": "reverse of the nitration of the aromatic ring with nitric acid", "heat_of_reaction_kj_per_mol": 129.3, "delta_g_kj_per_mol": 121.7, "log10_k": -21.3}
{"reaction": "O=[N+]([O-])c1cc(Cl)cc(Cl)n1 + O ⇌ Clc1ccnc(Cl)c1 + O[N+](=O)[O-]", "type": "reverse of the nitration of the aromatic ring with nitric acid", "heat_of_reaction_kj_per_mol": 107.8, "delta_g_kj_per_mol": 102.3, "log10_k": -17.9}
{"reaction": "O=[N+]([O-])c1c(Cl)ccnc1Cl + O ⇌ Clc1ccnc(Cl)c1 + O[N+](=O)[O-]", "type": "reverse of the nitration of the aromatic ring with nitric acid", "heat_of_reaction_kj_per_mol": 77.3, "delta_g_kj_per_mol": 72.6, "log10_k": -12.7}
{"reaction": "Clc1ccnc(Cl)c1Cl + Cl ⇌ Clc1ccnc(Cl)c1 + ClCl", "type": "reverse of the chlorination of the aromatic ring", "heat_of_reaction_kj_per_mol": 103.1, "delta_g_kj_per_mol": 100.5, "log10_k": -17.6}
{"reaction": "Clc1cc(Cl)c(Cl)cn1 + Cl ⇌ Clc1ccnc(Cl)c1 + ClCl", "type": "reverse of the chlorination of the aromatic ring", "heat_of_reaction_kj_per_mol": 108.5, "delta_g_kj_per_mol": 106.3, "log10_k": -18.6}
{"reaction": "Clc1ccncc1Cl + Cl ⇌ Clc1ccncc1 + ClCl", "type": "reverse of the chlorination of the aromatic ring", "heat_of_reaction_kj_per_mol": 111.2, "delta_g_kj_per_mol": 110.7, "log10_k": -19.4}
{"reaction": "O=[N+]([O-])c1cc(Cl)ccn1 + O ⇌ Clc1ccncc1 + O[N+](=O)[O-]", "type": "reverse of the nitration of the aromatic ring with nitric acid", "heat_of_reaction_kj_per_mol": 113.9, "delta_g_kj_per_mol": 110.2, "log10_k": -19.3}
{"reaction": "Clc1ccnc(Cl)c1 + Cl ⇌ Clc1ccncc1 + ClCl", "type": "reverse of the chlorination of the aromatic ring", "heat_of_reaction_kj_per_mol": 125.7, "delta_g_kj_per_mol": 125.4, "log10_k": -22.0}
{"reaction": "O=[N+]([O-])c1cnccc1Cl + O ⇌ Clc1ccncc1 + O[N+](=O)[O-]", "type": "reverse of the nitration of the aromatic ring with nitric acid", "heat_of_reaction_kj_per_mol": 90.0, "delta_g_kj_per_mol": 86.5, "log10_k": -15.2}
{"reaction": "FC(F)(F)c1cc(-c2ccccc2Cl)ccn1 + Cl ⇌ FC(F)(F)c1cc(-c2ccccc2)ccn1 + ClCl", "type": "reverse of the chlorination of the aromatic ring", "heat_of_reaction_kj_per_mol": 113.8, "delta_g_kj_per_mol": 110.8, "log10_k": -19.4}
{"reaction": "O=[N+]([O-])c1c(-c2ccccc2)ccnc1C(F)(F)F + O ⇌ FC(F)(F)c1cc(-c2ccccc2)ccn1 + O[N+](=O)[O-]", "type": "reverse of the nitration of the aromatic ring with nitric acid", "heat_of_reaction_kj_per_mol": 77.0, "delta_g_kj_per_mol": 70.3, "log10_k": -12.3}
{"reaction": "FC(F)(F)c1cc(-c2cccc(Cl)c2)ccn1 + Cl ⇌ FC(F)(F)c1cc(-c2ccccc2)ccn1 + ClCl", "type": "reverse of the chlorination of the aromatic ring", "heat_of_reaction_kj_per_mol": 120.9, "delta_g_kj_per_mol": 117.8, "log10_k": -20.6}
{"reaction": "O=[N+]([O-])c1cnc(C(F)(F)F)cc1-c1ccccc1 + O ⇌ FC(F)(F)c1cc(-c2ccccc2)ccn1 + O[N+](=O)[O-]", "type": "reverse of the nitration of the aromatic ring with nitric acid", "heat_of_reaction_kj_per_mol": 94.6, "delta_g_kj_per_mol": 89.4, "log10_k": -15.7}
{"reaction": "FC(F)(F)c1nccc(Cl)c1Cl + Cl ⇌ FC(F)(F)c1cc(Cl)ccn1 + ClCl", "type": "reverse of the chlorination of the aromatic ring", "heat_of_reaction_kj_per_mol": 94.8, "delta_g_kj_per_mol": 91.9, "log10_k": -16.1}
{"reaction": "O=[N+]([O-])c1cnc(C(F)(F)F)cc1Cl + O ⇌ FC(F)(F)c1cc(Cl)ccn1 + O[N+](=O)[O-]", "type": "reverse of the nitration of the aromatic ring with nitric acid", "heat_of_reaction_kj_per_mol": 83.3, "delta_g_kj_per_mol": 78.0, "log10_k": -13.7}
{"reaction": "O=[N+]([O-])c1c(Cl)ccnc1C(F)(F)F + O ⇌ FC(F)(F)c1cc(Cl)ccn1 + O[N+](=O)[O-]", "type": "reverse of the nitration of the aromatic ring with nitric acid", "heat_of_reaction_kj_per_mol": 66.8, "delta_g_kj_per_mol": 61.0, "log10_k": -10.7}
{"reaction": "FC(F)(F)c1cc(Cl)cc(Cl)n1 + Cl ⇌ FC(F)(F)c1cc(Cl)ccn1 + ClCl", "type": "reverse of the chlorination of the aromatic ring", "heat_of_reaction_kj_per_mol": 122.1, "delta_g_kj_per_mol": 119.9, "log10_k": -21.0}